**Enthalpies of homolysis of O=[N+]([O-])c1nc(Cc2ccccc2)c[nH]1 (computed, isolated molecules, 298.15 K, from a machine-learned potential, ±0.03 eV)**

bond: radicals formed; enthalpy of homolysis (eV)
C-C: O=[N+]([O-])c1n[c]c[nH]1 + benzyl radical ([CH2]c1ccccc1); 4.291
C-C: [CH2]c1c[nH]c([N+](=O)[O-])n1 + phenyl radical ([c]1ccccc1); 4.049
C-H: O=[N+]([O-])c1nc([CH]c2ccccc2)c[nH]1 + hydrogen atom ([H]); 3.630
C-H: O=[N+]([O-])c1nc(Cc2[c]cccc2)c[nH]1 + hydrogen atom ([H]); 4.894
C-H: O=[N+]([O-])c1nc(Cc2c[c]ccc2)c[nH]1 + hydrogen atom ([H]); 4.888
C-H: O=[N+]([O-])c1nc(Cc2cc[c]cc2)c[nH]1 + hydrogen atom ([H]); 4.901
C-H: O=[N+]([O-])c1nc(Cc2ccccc2)[c][nH]1 + hydrogen atom ([H]); 5.262
N-H: O=[N+]([O-])C1=NC(Cc2ccccc2)=C[N]1 + hydrogen atom ([H]); 4.261
C-N: O=[N+][O-] + [c]1nc(Cc2ccccc2)c[nH]1; 3.209